**Enthalpies of isomers, calculated (gas phase, 298.15 K, ±3 kJ/mol)**

C14H16O3

isomer,relative enthalpy (kJ/mol)
CC(=O)O[C@@H]1C[C@H](c2ccccc2)CCC1=O,0
C=C[C@@H](O/C=C/C(=O)OC)c1ccc(C)cc1,166
CO[C@@](O)(Cc1ccco1)c1ccc(C)cc1,123
CC(=O)Oc1ccc2cc(C(C)(C)C)oc2c1,21
C=CO[C@@H](/C=C/C(=O)OC)c1ccc(C)cc1,172

C9H16N2

isomer,relative enthalpy (kJ/mol)
CC(C)N1CCC(C#N)CC1,35
CC(C)C1CCN(C#N)CC1,42
C=CN1CCN(C2CC2)CC1,197
C#CN1CCN(C(C)C)CC1,248
C#C[C@@H]1CCC[C@H](N(C)C)N1,223
C#CC1CCN(N(C)C)CC1,305
CC(C)[C@@H]1CCC[C@@H](C#N)N1,14
C#CN1CCC(N(C)C)CC1,259
CC(C)(C)[C@@H]1CCN(C#N)C1,52
CC(C)(C)N1CC[C@@H](C#N)C1,47
CC(C)(C)c1ccc(CN)[nH]1,0
N#CC[C@@H](CN)CC1CCC1,102